**Electron affinities of radicals, calculated (isolated molecules, 298.15 K, from a machine-learned potential, ±0.6 kcal/mol)**

radical: anion, electron affinity (kcal/mol)
[CH2]C(=O)OCOC(=O)C(O)c1ccccc1: [CH2-]C(=O)OCOC(=O)C(O)c1ccccc1, 54.7
CC(=O)OCOC(=O)[C](O)c1ccccc1: CC(=O)OCOC(=O)[C-](O)c1ccccc1, 43.1
CC(=O)OCOC(=O)C([O])c1ccccc1: CC(=O)OCOC(=O)C([O-])c1ccccc1, 65.9
[CH2]C(=O)c1ccno1: [CH2-]C(=O)c1ccno1, 55.5
[C]#Cc1ncccc1-c1ccccc1: [C-]#Cc1ncccc1-c1ccccc1, 79.2
[O]P(=O)(O)Oc1ncccc1F: O=P([O-])(O)Oc1ncccc1F, 105.9
[NH]C(=S)CCl: [NH-]C(=S)CCl, 71.9
Cc1nnnc(Br)c1[O]: Cc1nnnc(Br)c1[O-], 88.5